Calculated positions (Å), relaxed molecules. Atoms in the order of the SMILES, hydrogens last

## C#CCCOCOCOC(F)(F)F

atom x y z
C1 2.151 -1.913 -4.125
C2 1.400 -1.151 -3.571
C3 0.488 -0.258 -2.860
C4 0.133 -0.822 -1.496
O5 -0.765 0.093 -0.885
C6 -1.226 -0.343 0.353
O7 -0.216 -0.334 1.343
C8 0.208 0.940 1.680
O9 -0.781 1.660 2.426
C10 -0.812 1.428 3.749
F11 -1.072 0.157 4.050
F12 0.348 1.734 4.340
F13 -1.758 2.185 4.275
H14 2.815 -2.575 -4.622
H15 0.949 0.721 -2.736
H16 -0.424 -0.118 -3.440
H17 -0.348 -1.799 -1.601
H18 1.030 -0.946 -0.888
H19 -2.039 0.325 0.632
H20 -1.566 -1.378 0.312
H21 0.371 1.558 0.799
H22 1.114 0.836 2.267

## CC(=O)/C=C(/N)O

C4=C5 Z: C2 and O7 on the same side

atom x y z
C1 -1.445 -0.495 -1.803
C2 -0.948 -0.028 -0.463
O3 -1.792 0.373 0.377
C4 0.437 -0.076 -0.179
C5 0.867 0.330 1.074
N6 2.161 0.357 1.454
O7 0.027 0.753 1.982
H8 -1.899 -1.478 -1.682
H9 -2.216 0.186 -2.156
H10 -0.644 -0.566 -2.534
H11 1.147 -0.413 -0.917
H12 2.841 -0.129 0.901
H13 2.353 0.496 2.429
H14 -0.891 0.691 1.519

## C[S@](=O)C/C=C/CN

C5=C6 E: C4 and C7 on opposite sides

atom x y z
C1 1.715 0.994 -1.473
S2 0.920 2.466 -0.826
O3 1.510 2.716 0.512
C4 -0.727 1.733 -0.544
C5 -0.702 0.640 0.464
C6 -1.032 -0.625 0.196
C7 -0.999 -1.725 1.207
N8 -0.126 -2.802 0.734
H9 2.752 1.263 -1.657
H10 1.233 0.702 -2.405
H11 1.652 0.198 -0.735
H12 -1.103 1.403 -1.513
H13 -1.324 2.580 -0.204
H14 -0.375 0.915 1.460
H15 -1.335 -0.909 -0.808
H16 -0.711 -1.310 2.178
H17 -2.000 -2.145 1.316
H18 0.838 -2.492 0.748
H19 -0.186 -3.599 1.352

## FCC[SiH2]c1ccncc1

atom x y z
F1 -3.633 -1.217 0.201
C2 -2.525 -0.392 0.360
C3 -2.096 0.167 -0.972
Si4 -0.608 1.303 -0.856
C5 0.843 0.383 -0.119
C6 1.329 0.677 1.157
C7 2.385 -0.065 1.679
N8 2.979 -1.066 1.026
C9 2.518 -1.347 -0.195
C10 1.470 -0.664 -0.799
H11 -1.738 -0.995 0.815
H12 -2.813 0.398 1.055
H13 -1.851 -0.655 -1.649
H14 -2.923 0.720 -1.422
H15 -0.266 1.782 -2.208
H16 -0.906 2.454 0.022
H17 0.900 1.476 1.745
H18 2.769 0.153 2.666
H19 3.012 -2.159 -0.713
H20 1.157 -0.954 -1.795

## CN(/C=C/C1CC1)CC#N

C3=C4 E: N2 and C5 on opposite sides

atom x y z
C1 -0.932 -2.122 -1.918
N2 -1.200 -0.912 -1.156
C3 -0.507 -0.822 0.058
C4 0.047 0.269 0.599
C5 0.669 0.270 1.935
C6 0.580 1.508 2.793
C7 1.891 1.122 2.172
C8 -1.236 0.278 -1.962
C9 0.077 0.648 -2.544
N10 1.108 0.898 -3.004
H11 0.063 -2.114 -2.378
H12 -1.002 -2.980 -1.255
H13 -1.680 -2.228 -2.702
H14 -0.480 -1.762 0.597
H15 0.068 1.212 0.063
H16 0.637 -0.675 2.459
H17 0.461 1.376 3.857
H18 0.057 2.356 2.377
H19 2.245 1.708 1.338
H20 2.663 0.729 2.815
H21 -1.933 0.128 -2.785
H22 -1.596 1.114 -1.363

## CC(=O)OC[C@H](Br)N(C)C

C6 [C@H]: H16, Br7, N8 anticlockwise seen from C5

atom x y z
C1 -1.813 2.776 -0.030
C2 -1.568 1.391 0.484
O3 -1.303 1.106 1.622
O4 -1.685 0.489 -0.514
C5 -1.364 -0.872 -0.202
C6 0.021 -1.172 -0.735
Br7 0.140 -3.241 -0.619
N8 1.081 -0.523 -0.123
C9 1.272 -0.757 1.301
C10 2.331 -0.624 -0.859
H11 -1.878 3.465 0.804
H12 -2.724 2.803 -0.622
H13 -0.987 3.061 -0.680
H14 -2.086 -1.485 -0.731
H15 -1.443 -1.046 0.866
H16 0.060 -1.028 -1.810
H17 1.610 -1.783 1.484
H18 0.353 -0.569 1.845
H19 2.026 -0.062 1.664
H20 3.044 0.087 -0.449
H21 2.160 -0.386 -1.906
H22 2.754 -1.633 -0.790